Relaxed molecules, calculated positions (Å). Atoms in the order of the SMILES, hydrogens last

# CSCOC(=O)/C=C\S

| atom | x (Å) | y (Å) | z (Å) |
| --- | --- | --- | --- |
| C1 | 0.309 | -2.531 | 1.877 |
| S2 | 0.944 | -2.311 | 0.205 |
| C3 | -0.517 | -1.605 | -0.546 |
| O4 | -0.802 | -0.282 | -0.084 |
| C5 | -0.134 | 0.710 | -0.713 |
| O6 | 0.600 | 0.509 | -1.658 |
| C7 | -0.440 | 2.001 | -0.102 |
| C8 | 0.067 | 3.181 | -0.506 |
| S9 | 1.170 | 3.539 | -1.789 |
| H10 | -0.539 | -3.214 | 1.883 |
| H11 | 1.113 | -2.958 | 2.469 |
| H12 | 0.021 | -1.574 | 2.304 |
| H13 | -0.357 | -1.602 | -1.620 |
| H14 | -1.394 | -2.190 | -0.285 |
| H15 | -1.122 | 1.986 | 0.735 |
| H16 | -0.234 | 4.073 | 0.028 |
| H17 | 1.316 | 2.268 | -2.197 |

# O=C(O)/N=C/C=C\[N+](=O)[O-]

| atom | x (Å) | y (Å) | z (Å) |
| --- | --- | --- | --- |
| O1 | 0.866 | 2.916 | 0.580 |
| C2 | 0.189 | 2.235 | 1.301 |
| O3 | -0.680 | 2.708 | 2.202 |
| N4 | 0.233 | 0.828 | 1.372 |
| C5 | 0.119 | 0.222 | 0.252 |
| C6 | 0.233 | -1.234 | 0.275 |
| C7 | 0.081 | -2.115 | -0.717 |
| N8 | -0.259 | -1.787 | -2.093 |
| O9 | -0.558 | -0.638 | -2.384 |
| O10 | -0.219 | -2.726 | -2.877 |
| H11 | -0.654 | 3.669 | 2.123 |
| H12 | -0.046 | 0.742 | -0.685 |
| H13 | 0.484 | -1.644 | 1.244 |
| H14 | 0.211 | -3.177 | -0.594 |

# COCC(OC)(OC)P(C)C

| atom | x (Å) | y (Å) | z (Å) |
| --- | --- | --- | --- |
| C1 | 1.163 | 0.023 | 2.865 |
| O2 | 1.015 | -0.071 | 1.466 |
| C3 | -0.247 | 0.397 | 1.064 |
| C4 | -0.394 | 0.317 | -0.450 |
| O5 | -1.684 | 0.871 | -0.634 |
| C6 | -2.061 | 1.122 | -1.981 |
| O7 | 0.593 | 1.032 | -1.143 |
| C8 | 0.796 | 2.370 | -0.711 |
| P9 | -0.313 | -1.407 | -1.224 |
| C10 | 1.480 | -1.775 | -1.128 |
| C11 | -0.925 | -2.432 | 0.172 |
| H12 | 1.078 | 1.061 | 3.199 |
| H13 | 2.148 | -0.357 | 3.116 |
| H14 | 0.402 | -0.572 | 3.381 |
| H15 | -0.391 | 1.439 | 1.374 |
| H16 | -1.050 | -0.187 | 1.522 |
| H17 | -3.052 | 1.564 | -1.932 |
| H18 | -2.095 | 0.202 | -2.564 |
| H19 | -1.374 | 1.818 | -2.461 |
| H20 | 1.344 | 2.395 | 0.231 |
| H21 | -0.151 | 2.900 | -0.601 |
| H22 | 1.390 | 2.850 | -1.483 |
| H23 | 2.011 | -1.136 | -1.830 |
| H24 | 1.879 | -1.627 | -0.129 |
| H25 | 1.618 | -2.812 | -1.434 |
| H26 | -1.960 | -2.177 | 0.395 |
| H27 | -0.903 | -3.475 | -0.145 |
| H28 | -0.315 | -2.324 | 1.069 |

# C=CC(=O)CO

| atom | x (Å) | y (Å) | z (Å) |
| --- | --- | --- | --- |
| C1 | 0.316 | -1.052 | 1.967 |
| C2 | 0.604 | -0.652 | 0.727 |
| C3 | -0.335 | 0.199 | -0.039 |
| O4 | -1.400 | 0.583 | 0.403 |
| C5 | 0.081 | 0.596 | -1.434 |
| O6 | -0.883 | 1.394 | -2.049 |
| H7 | -0.618 | -0.756 | 2.423 |
| H8 | 0.995 | -1.670 | 2.534 |
| H9 | 1.530 | -0.933 | 0.243 |
| H10 | 0.258 | -0.320 | -2.010 |
| H11 | 1.041 | 1.121 | -1.366 |
| H12 | -1.590 | 1.492 | -1.396 |